# Bond dissociation enthalpies (computed, gas phase, 298.15 K, machine-learned potential, ±2 kJ/mol)

## C=CCCC(C=C)C(=O)OC

bond: radicals formed; bond dissociation enthalpy (kJ/mol)
C-C: [CH]=C + [CH2]CC(C=C)C(=O)OC; 422.2
C-C: [CH2]C=C + [CH2]C(C=C)C(=O)OC; 319.0
C-C: [CH2]CC=C + C=C[CH]C(=O)OC; 296.9
C-C: C=CCC[CH]C(=O)OC + [CH]=C; 392.1
C-C: C=C[CH]CCC=C + CO[C]=O; 329.8
C-O: C=CCCC([C]=O)C=C + C[O]; 418.2
C-O: C=CCCC(C=C)C([O])=O + [CH3]; 366.7
C-H: [CH]=CCCC(C=C)C(=O)OC + [H]; 466.0
C-H: C=[C]CCC(C=C)C(=O)OC + [H]; 452.8
C-H: C=C[CH]CC(C=C)C(=O)OC + [H]; 362.3
C-H: C=CC[CH]C(C=C)C(=O)OC + [H]; 418.3
C-H: C=CCC[C](C=C)C(=O)OC + [H]; 336.5
C-H: C=[C]C(CCC=C)C(=O)OC + [H]; 458.0
C-H: [CH]=CC(CCC=C)C(=O)OC + [H]; 467.1
C-H: [CH2]OC(=O)C(C=C)CCC=C + [H]; 416.5

## C=CCCC(C=C)C(C)(C)C

C-C: [CH]=C + [CH2]CC(C=C)C(C)(C)C; 421.2
C-C: [CH2]C=C + [CH2]C(C=C)C(C)(C)C; 311.9
C-C: [CH2]CC=C + C=C[CH]C(C)(C)C; 306.0
C-C: C=CCC[CH]C(C)(C)C + [CH]=C; 412.2
C-C: C=C[CH]CCC=C + C[C](C)C; 294.4
C-C: C=CCCC(C=C)[C](C)C + [CH3]; 359.4
C-H: [CH]=CCCC(C=C)C(C)(C)C + [H]; 465.0
C-H: C=[C]CCC(C=C)C(C)(C)C + [H]; 450.0
C-H: C=C[CH]CC(C=C)C(C)(C)C + [H]; 357.2
C-H: C=CC[CH]C(C=C)C(C)(C)C + [H]; 411.0
C-H: C=CCC[C](C=C)C(C)(C)C + [H]; 352.6
C-H: C=[C]C(CCC=C)C(C)(C)C + [H]; 447.0
C-H: [CH]=CC(CCC=C)C(C)(C)C + [H]; 464.7
C-H: [CH2]C(C)(C)C(C=C)CCC=C + [H]; 424.1

## C=CCCC(C=C)C(C)=O

C-C: [CH]=C + [CH2]CC(C=C)C(C)=O; 421.3
C-C: [CH2]C=C + [CH2]C(C=C)C(C)=O; 317.0
C-C: [CH2]CC=C + C=C[CH]C(C)=O; 294.6
C-C: C=CCC[CH]C(C)=O + [CH]=C; 383.7
C-C: C=C[CH]CCC=C + C[C]=O; 289.1
C-C: C=CCCC([C]=O)C=C + [CH3]; 353.9
C-H: [CH]=CCCC(C=C)C(C)=O + [H]; 466.3
C-H: C=[C]CCC(C=C)C(C)=O + [H]; 449.0
C-H: C=C[CH]CC(C=C)C(C)=O + [H]; 356.3
C-H: C=CC[CH]C(C=C)C(C)=O + [H]; 416.4
C-H: C=CCC[C](C=C)C(C)=O + [H]; 331.0
C-H: C=[C]C(CCC=C)C(C)=O + [H]; 450.3
C-H: [CH]=CC(CCC=C)C(C)=O + [H]; 463.7
C-H: [CH2]C(=O)C(C=C)CCC=C + [H]; 402.1

## C=CCCC(C=C)C(F)(F)F

C-C: [CH]=C + [CH2]CC(C=C)C(F)(F)F; 422.9
C-C: [CH2]C=C + [CH2]C(C=C)C(F)(F)F; 320.7
C-C: [CH2]CC=C + C=C[CH]C(F)(F)F; 324.4
C-C: C=CCC[CH]C(F)(F)F + [CH]=C; 423.5
C-C: C=C[CH]CCC=C + F[C](F)F; 362.1
C-F: C=CCCC(C=C)[C](F)F + [F]; 535.1
C-H: [CH]=CCCC(C=C)C(F)(F)F + [H]; 465.5
C-H: C=[C]CCC(C=C)C(F)(F)F + [H]; 451.4
C-H: C=C[CH]CC(C=C)C(F)(F)F + [H]; 363.2
C-H: C=CC[CH]C(C=C)C(F)(F)F + [H]; 419.0
C-H: C=CCC[C](C=C)C(F)(F)F + [H]; 361.4
C-H: C=[C]C(CCC=C)C(F)(F)F + [H]; 457.7
C-H: [CH]=CC(CCC=C)C(F)(F)F + [H]; 468.2

## C=CCCC(C=C)C1CCC1

C-C: [CH]=C + [CH2]CC(C=C)C1CCC1; 420.9
C-C: [CH2]C=C + [CH2]C(C=C)C1CCC1; 317.5
C-C: [CH2]CC=C + C=C[CH]C1CCC1; 316.0
C-C: C=CCC[CH]C1CCC1 + [CH]=C; 417.3
C-C: C=C[CH]CCC=C + [CH]1CCC1; 321.9
C-H: [CH]=CCCC(C=C)C1CCC1 + [H]; 466.1
C-H: C=[C]CCC(C=C)C1CCC1 + [H]; 450.1
C-H: C=C[CH]CC(C=C)C1CCC1 + [H]; 357.9
C-H: C=CC[CH]C(C=C)C1CCC1 + [H]; 417.4
C-H: C=CCC[C](C=C)C1CCC1 + [H]; 351.9
C-H: C=[C]C(CCC=C)C1CCC1 + [H]; 450.7
C-H: [CH]=CC(CCC=C)C1CCC1 + [H]; 465.2
C-H: C=CCCC(C=C)[C]1CCC1 + [H]; 414.5
C-H: C=CCCC(C=C)C1[CH]CC1 + [H]; 420.0
C-H: C=CCCC(C=C)C1C[CH]C1 + [H]; 418.3

## C=CCCC(C=C)CC#N

C-C: [CH]=C + [CH2]CC(C=C)CC#N; 422.1
C-C: [CH2]C=C + [CH2]C(C=C)CC#N; 318.5
C-C: [CH2]CC=C + C=C[CH]CC#N; 321.5
C-C: C=CCC[CH]CC#N + [CH]=C; 421.2
C-C: C=C[CH]CCC=C + [CH2]C#N; 291.2
C-C: [CH2]C(C=C)CCC=C + [C]#N; 512.1
C-H: [CH]=CCCC(C=C)CC#N + [H]; 465.3
C-H: C=[C]CCC(C=C)CC#N + [H]; 452.2
C-H: C=C[CH]CC(C=C)CC#N + [H]; 360.3
C-H: C=CC[CH]C(C=C)CC#N + [H]; 417.0
C-H: C=CCC[C](C=C)CC#N + [H]; 358.2
C-H: C=[C]C(CC#N)CCC=C + [H]; 455.4
C-H: [CH]=CC(CC#N)CCC=C + [H]; 465.9
C-H: C=CCCC([CH]C#N)C=C + [H]; 391.4

## C=CCCC(C=C)CC(=O)O

C-C: [CH]=C + [CH2]CC(C=C)CC(=O)O; 417.0
C-C: [CH2]C=C + [CH2]C(C=C)CC(=O)O; 313.3
C-C: [CH2]CC=C + C=C[CH]CC(=O)O; 309.7
C-C: C=CCC[CH]CC(=O)O + [CH]=C; 414.0
C-C: C=C[CH]CCC=C + [CH2]C(=O)O; 296.0
C-C: [CH2]C(C=C)CCC=C + O=[C]O; 388.0
C-O: C=CCCC(C=C)C[C]=O + [OH]; 453.8
C-H: [CH]=CCCC(C=C)CC(=O)O + [H]; 461.5
C-H: C=[C]CCC(C=C)CC(=O)O + [H]; 449.4
C-H: C=C[CH]CC(C=C)CC(=O)O + [H]; 354.6
C-H: C=CC[CH]C(C=C)CC(=O)O + [H]; 412.4
C-H: C=CCC[C](C=C)CC(=O)O + [H]; 352.6
C-H: C=[C]C(CCC=C)CC(=O)O + [H]; 447.8
C-H: [CH]=CC(CCC=C)CC(=O)O + [H]; 463.8
C-H: C=CCCC([CH]C(=O)O)C=C + [H]; 392.4
O-H: C=CCCC(C=C)CC([O])=O + [H]; 452.9

## C=CCCC(C=C)CC(C)=O

C-C: [CH]=C + [CH2]CC(C=C)CC(C)=O; 420.9
C-C: [CH2]C=C + [CH2]C(C=C)CC(C)=O; 316.6
C-C: [CH2]CC=C + C=C[CH]CC(C)=O; 313.9
C-C: C=CCC[CH]CC(C)=O + [CH]=C; 414.3
C-C: C=C[CH]CCC=C + [CH2]C(C)=O; 291.2
C-C: [CH2]C(C=C)CCC=C + C[C]=O; 352.6
C-C: C=CCCC(C=C)C[C]=O + [CH3]; 353.1
C-H: [CH]=CCCC(C=C)CC(C)=O + [H]; 466.5
C-H: C=[C]CCC(C=C)CC(C)=O + [H]; 451.1
C-H: C=C[CH]CC(C=C)CC(C)=O + [H]; 360.7
C-H: C=CC[CH]C(C=C)CC(C)=O + [H]; 415.0
C-H: C=CCC[C](C=C)CC(C)=O + [H]; 350.8
C-H: C=[C]C(CCC=C)CC(C)=O + [H]; 451.9
C-H: [CH]=CC(CCC=C)CC(C)=O + [H]; 464.8
C-H: C=CCCC([CH]C(C)=O)C=C + [H]; 384.2
C-H: [CH2]C(=O)CC(C=C)CCC=C + [H]; 403.6